# Vibrations (computed, gas phase, harmonic)

## COc1ccc([C@@H](O)CC(=O)CCC#N)cc1, C13H15NO3

Harmonic vibrations (cm^-1): 17, 36, 48, 70, 86, 94, 108, 147, 171, 211, 237, 243, 260, 280, 301, 323, 357, 382, 419, 426, 436, 481, 525, 540, 565, 591, 647, 672, 722, 747, 788, 829, 833, 839, 853, 947, 958, 964, 985, 999, 1024, 1030, 1067, 1076, 1086, 1114, 1133, 1184, 1190, 1196, 1213, 1215, 1242, 1265, 1272, 1290, 1321, 1333, 1339, 1370, 1396, 1402, 1403, 1456, 1459, 1466, 1481, 1485, 1507, 1520, 1554, 1630, 1663, 1772, 2299, 3026, 3030, 3038, 3060, 3074, 3085, 3097, 3123, 3126, 3161, 3178, 3183, 3205, 3234, 3829
Zero-point energy: 163.0 kcal/mol
Entropy at 298.15 K (vibrations below 60 cm^-1 counted as 60): 549.6 J/(mol K)
Rotational constants (GHz): 0.582, 0.405, 0.275

## C=CC/C=C\C(=O)CO, C7H10O2

Harmonic vibrations (cm^-1): 33, 53, 91, 118, 182, 209, 290, 362, 376, 437, 454, 502, 578, 647, 737, 763, 891, 912, 936, 962, 1005, 1020, 1022, 1035, 1096, 1143, 1170, 1243, 1257, 1282, 1312, 1315, 1323, 1444, 1455, 1464, 1483, 1494, 1670, 1691, 1741, 3005, 3036, 3057, 3116, 3143, 3152, 3171, 3174, 3237, 3708
Zero-point energy: 98.6 kcal/mol
Entropy at 298.15 K (vibrations below 60 cm^-1 counted as 60): 412.0 J/(mol K)
Rotational constants (GHz): 4.236, 0.733, 0.660